Calculated enthalpies of isomers of C8H13F3O (isolated molecules, 298.15 K, ±2 kJ/mol)

isomer,ΔH relative to the lowest isomer listed (kJ/mol)
OC[C@@H]1CCC[C@H](C(F)(F)F)C1,0
CCOC1(C(F)(F)F)CCCC1,57